**Deprotonation enthalpies (calculated, gas phase, 298.15 K, ±0.02 eV)**

COC1CC(SC)OC1=O

ion formed: atom, deprotonation enthalpy (eV)
CO[C-]1CC(SC)OC1=O: C, 15.830

COC1CC(c2ccccc2)C(=O)O1

COC1C[C-](c2ccccc2)C(=O)O1: C, 15.021